**Tautomers (calculated, isolated molecules, 298.15 K, ±0.6 kcal/mol)**

| tautomer A | tautomer B | ΔH (A to B) (kcal/mol) | ΔG (A to B) (kcal/mol) | B at equilibrium (%) |
| --- | --- | --- | --- | --- |
| O=[N+]([O-])c1cc2cccc([N+](=O)[O-])c2[nH]1 | O=[N+]([O-])C1=CC2=CC=CC([N+](=O)[O-])C2=N1 | 44.3 | 43.2 | <1 |
| O=C(C=CC(F)(F)F)CCF | OC(C=CC(F)(F)F)=CCF | 5.5 | 6.2 | <1 |